Relaxed molecules, computed positions (Å). Atoms in no particular order

Positions:
N1 -3.027 0.976 1.011
N2 -4.004 1.468 1.305
C3 -0.954 1.028 0.156
H4 -1.081 2.087 -0.020
H5 2.148 -1.181 -1.595
H6 0.988 0.957 -0.606
S7 0.439 -1.308 0.106
N8 -2.020 0.313 0.740
H9 2.801 -0.812 0.026
H10 2.412 -2.480 -0.422
C11 0.181 0.394 -0.160
C12 2.117 -1.441 -0.540

Bonds of each atom but hydrogen, with their lengths:
N1: N2 1.133, N8 1.236
N2: N1 1.133
C3: H4 1.081, N8 1.410, C11 1.338
S7: C11 1.742, C12 1.803
N8: N1 1.236, C3 1.410
C11: C3 1.338, H6 1.080, S7 1.742
C12: H5 1.087, S7 1.803, H9 1.088, H10 1.086

Double bonds: N1=N2, N1=N8, C3=C11

SMILES: CS/C=C\N=[N+]=[N-]

Atoms in the order of the SMILES: C12, S7, C11, C3, N8, N1, N2


Positions:
C1 0.036 -0.096 -0.103
H2 1.895 -0.291 1.641
F3 -0.576 2.559 -0.353
H4 2.890 -1.605 1.858
F5 -1.701 2.006 -2.107
H6 -1.877 -0.424 -0.959
H7 -0.259 -2.236 -0.419
N8 2.312 -1.102 1.205
F9 -2.651 1.999 -0.178
N10 1.428 -1.978 0.628
C11 -1.131 0.286 -0.630
C12 0.392 -1.500 0.035
C13 -1.505 1.718 -0.813
H14 0.747 0.663 0.193

Bonds of each atom but hydrogen, with their lengths:
C1: C11 1.336, C12 1.455, H14 1.081
F3: C13 1.335
F5: C13 1.340
N8: H2 1.011, H4 1.007, N10 1.372
F9: C13 1.340
N10: N8 1.372, C12 1.286
C11: C1 1.336, H6 1.081, C13 1.491
C12: C1 1.455, H7 1.082, N10 1.286
C13: F3 1.335, F5 1.340, F9 1.340, C11 1.491

Double bonds: C1=C11, N10=C12

SMILES: N/N=C\C=C\C(F)(F)F

Atoms in the order of the SMILES: N8, N10, C12, C1, C11, C13, F5, F3, F9


Positions:
H1 -0.488 2.099 0.215
H2 -0.393 1.277 -2.141
H3 0.994 0.565 1.449
C4 -0.169 -1.196 1.103
F5 -2.002 0.827 0.520
H6 1.762 0.856 -0.897
C7 -0.713 1.044 0.072
H8 -0.773 -1.667 0.333
C9 -0.377 0.551 -1.333
Cl10 1.165 -2.329 1.474
H11 -1.001 -0.300 -1.597
C12 0.384 0.136 0.657
H13 -0.762 -1.101 2.006
H14 1.378 -0.862 -1.094
C15 0.993 0.099 -0.766

Bonds of each atom but hydrogen, with their lengths:
C4: H8 1.086, Cl10 1.789, C12 1.510, H13 1.084
F5: C7 1.382
C7: H1 1.088, F5 1.382, C9 1.526, C12 1.540
C9: H2 1.086, C7 1.526, H11 1.088, C15 1.550
Cl10: C4 1.789
C12: H3 1.088, C4 1.510, C7 1.540, C15 1.548
C15: H6 1.087, C9 1.550, C12 1.548, H14 1.086

SMILES: F[C@@H]1CC[C@@H]1CCl

Atoms in the order of the SMILES: F5, C7, C9, C15, C12, C4, Cl10


Positions:
H1 -0.156 2.623 1.493
H2 -1.863 -0.890 2.992
C3 -0.748 1.793 1.111
H4 -1.773 2.138 0.961
C5 1.756 0.771 -1.551
H6 -2.060 0.707 -1.036
C7 -1.303 -1.573 1.077
H8 1.848 1.726 0.366
C9 0.141 -1.989 1.077
C10 1.546 -0.373 -3.789
C11 -0.176 1.296 -0.193
H12 -2.677 -0.066 1.653
C13 -1.719 -0.437 2.010
C14 -0.987 0.738 -1.176
O15 -2.139 -2.125 0.396
C16 0.946 0.196 -2.534
C17 1.205 1.308 -0.396
N18 0.128 0.812 3.070
C19 -0.744 0.696 2.142
H20 0.234 -2.973 0.628
H21 0.866 -1.080 -4.259
H22 0.756 -0.023 4.610
H23 -1.078 -0.255 -3.074
H24 2.830 0.788 -1.689
H25 0.709 -1.269 0.486
C26 -0.431 0.191 -2.329
H27 1.759 0.416 -4.510
H28 2.483 -0.888 -3.577
O29 0.101 -0.282 3.958
H30 0.546 -1.977 2.088

Bonds of each atom but hydrogen, with their lengths:
C3: H1 1.089, H4 1.092, C11 1.508, C19 1.505
C5: C16 1.398, C17 1.388, H24 1.083
C7: C9 1.503, C13 1.528, O15 1.211
C9: C7 1.503, H20 1.086, H25 1.091, H30 1.089
C10: C16 1.503, H21 1.088, H27 1.090, H28 1.090
C11: C3 1.508, C14 1.391, C17 1.396
C13: H2 1.091, C7 1.528, H12 1.088, C19 1.501
C14: H6 1.083, C11 1.391, C26 1.392
O15: C7 1.211
C16: C5 1.398, C10 1.503, C26 1.392
C17: C5 1.388, H8 1.081, C11 1.396
N18: C19 1.279, O29 1.409
C19: C3 1.505, C13 1.501, N18 1.279
C26: C14 1.392, C16 1.392, H23 1.083
O29: N18 1.409, H22 0.960

Double bonds: C7=O15, N18=C19
Aromatic bonds: C5:C16, C5:C17, C11:C14, C11:C17, C14:C26, C16:C26

SMILES: CC(=O)C/C(Cc1ccc(C)cc1)=N\O

Atoms in the order of the SMILES: C9, C7, O15, C13, C19, C3, C11, C14, C26, C16, C10, C5, C17, N18, O29


Positions:
H1 1.590 -1.436 -1.519
C2 -0.084 -0.428 -2.362
H3 0.764 -2.366 2.746
C4 0.735 -0.340 0.652
O5 -0.409 0.877 -2.784
H6 1.997 0.057 -2.365
C7 -0.259 -2.001 2.849
H8 -1.731 0.284 -4.264
H9 -0.681 -2.421 3.760
H10 1.805 2.119 0.442
C11 -0.802 0.140 3.959
H12 -2.459 0.606 -2.674
H13 -0.834 1.220 3.999
H14 -1.870 1.953 -3.671
C15 1.297 1.740 -0.445
H16 -0.841 -0.797 -1.658
H17 -0.059 -1.111 -3.223
N18 1.317 0.294 -0.422
H19 0.176 1.324 1.823
C20 1.275 -0.404 -1.690
H21 -0.829 -2.385 2.001
H22 0.750 -1.421 0.573
C23 -1.685 0.924 -3.378
H24 0.282 2.146 -0.472
H25 1.826 2.084 -1.329
C26 0.217 0.245 1.751
H27 -1.189 -0.405 4.808
C28 -0.297 -0.501 2.892

Bonds of each atom but hydrogen, with their lengths:
C2: O5 1.410, H16 1.098, H17 1.099, C20 1.516
C4: N18 1.376, H22 1.084, C26 1.348
O5: C2 1.410, C23 1.408
C7: H3 1.091, H9 1.088, H21 1.092, C28 1.501
C11: H13 1.081, H27 1.081, C28 1.343
C15: H10 1.090, N18 1.446, H24 1.094, H25 1.086
N18: C4 1.376, C15 1.446, C20 1.448
C20: H1 1.092, C2 1.516, H6 1.091, N18 1.448
C23: O5 1.408, H8 1.094, H12 1.094, H14 1.086
C26: C4 1.348, H19 1.082, C28 1.457
C28: C7 1.501, C11 1.343, C26 1.457

Double bonds: C4=C26, C11=C28

SMILES: C=C(C)/C=C/N(C)CCOC

Atoms in the order of the SMILES: C11, C28, C7, C26, C4, N18, C15, C20, C2, O5, C23


Positions:
H1 1.354 -1.605 2.584
N2 -2.343 -0.460 -3.327
N3 -0.964 -2.122 -1.619
C4 0.196 0.962 -0.053
H5 -2.047 0.893 -1.691
C6 1.033 -0.891 1.840
C7 2.167 0.903 3.166
H8 -3.260 -0.667 -2.959
C9 -0.874 -0.870 -1.410
H10 0.069 -2.350 0.590
C11 0.313 -1.309 0.735
C12 1.339 0.460 1.998
F13 1.964 0.139 4.244
F14 1.907 2.167 3.517
C15 0.924 1.387 1.053
H16 -0.118 1.697 -0.780
C17 -1.509 0.171 -2.315
H18 -0.713 0.724 -2.816
C19 -0.114 -0.387 -0.227
H20 -1.497 -2.265 -2.479
H21 1.163 2.433 1.180
F22 3.479 0.840 2.889
H23 -2.468 0.149 -4.121

Bonds of each atom but hydrogen, with their lengths:
N2: H8 1.010, C17 1.455, H23 1.008
N3: C9 1.273, H20 1.022
C4: C15 1.391, H16 1.080, C19 1.395
C6: H1 1.080, C11 1.384, C12 1.394
C7: C12 1.499, F13 1.337, F14 1.337, F22 1.342
C9: N3 1.273, C17 1.519, C19 1.487
C11: C6 1.384, H10 1.079, C19 1.399
C12: C6 1.394, C7 1.499, C15 1.387
F13: C7 1.337
F14: C7 1.337
C15: C4 1.391, C12 1.387, H21 1.080
C17: N2 1.455, H5 1.095, C9 1.519, H18 1.091
C19: C4 1.395, C9 1.487, C11 1.399
F22: C7 1.342

Double bond: N3=C9
Aromatic bonds: C4:C15, C4:C19, C6:C11, C6:C12, C11:C19, C12:C15

SMILES: N=C(CN)c1ccc(C(F)(F)F)cc1

Atoms in the order of the SMILES: N3, C9, C17, N2, C19, C11, C6, C12, C7, F22, F14, F13, C15, C4